Tautomers (computed, isolated molecules, 298.15 K, ±0.011 to 0.04 eV)

tautomer A,tautomer B,ΔH (A to B) (eV),ΔG (A to B) (eV)
CSCN(C)C(=O)C[N+](=O)[O-],CSCN(C)C(O)=C=[N+]([O-])O,2.317,2.298
CSCN(C)C(=O)C[N+](=O)[O-],CSCN(C)C(=O)C=[N+]([O-])O,0.333,0.337
CSCN(C)C(=O)C[N+](=O)[O-],CSCN(C)C(O)=C[N+](=O)[O-],0.253,0.284
ON=CC(CF)C(Nc1ncon1)c1ncns1,O=NCC(CF)C(Nc1ncon1)c1ncns1,0.740,0.716
ON=CC(CF)C(Nc1ncon1)c1ncns1,O=NCC(CF)C(N=c1nco[nH]1)c1ncns1,1.486,1.480
ON=CC(CF)C(Nc1ncon1)c1ncns1,ON=CC(CF)C(N=c1nco[nH]1)c1ncns1,0.774,0.788
O=C(NO)Nc1ccco1,ONC(O)=Nc1ccco1,0.492,0.512
O=C(NO)Nc1ccco1,ON=C(O)N=C1CC=CO1,0.636,0.646
O=C(NO)Nc1ccco1,O=C(N=C1CC=CO1)NO,0.276,0.290
O=C(NO)Nc1ccco1,O=NC(O)Nc1ccco1,1.552,1.517
c1ccc(OCC23CCCC(OCc4cn[nH]n4)C2SCN3)cc1,c1ccc(OCC23CCCC(OCc4cnn[nH]4)C2SCN3)cc1,0.145,0.143
c1ccc(OCC23CCCC(OCc4cn[nH]n4)C2SCN3)cc1,c1ccc(OCC23CCCC(OCc4c[nH]nn4)C2SCN3)cc1,-0.026,-0.018
CSCCC(C)C(C)=O,CSCCC(C)=C(C)O,0.559,0.495
CSCCC(C)C(C)=O,C=C(O)C(C)CCSC,0.546,0.533
C#CCC(=N)CC(=O)OC,C#CCC(N)=CC(=O)OC,-0.352,-0.331
C#CCC(=N)CC(=O)OC,C#CC=C(N)C=C(O)OC,0.618,0.661
C#CCC(=N)CC(=O)OC,C#CCC(=N)C=C(O)OC,0.414,0.462
C#CCC(=N)CC(=O)OC,C#CC=C(N)CC(=O)OC,-0.257,-0.245
N=CC=CO,N=CCC=O,0.210,0.143
N=CC=CO,NC=CC=O,-0.257,-0.281
COCC(O)CNC(C)=O,COCC(O)CN=C(C)O,0.610,0.607
COCC(O)CNC(C)=O,C=C(O)NCC(O)COC,1.113,1.114